# Tautomeric equilibria, calculated (gas phase, 298.15 K, ±0.8 kcal/mol)

| tautomer A | tautomer B | ΔH (A to B) (kcal/mol) | ΔG (A to B) (kcal/mol) |
| --- | --- | --- | --- |
| COC(=O)c1ccc(NC(=O)C2CCCNC2)cc1 | COC(=O)C1C=CC(=NC(O)=C2CCCNC2)C=C1 | 50.2 | 50.1 |
| COC(=O)c1ccc(NC(=O)C2CCCNC2)cc1 | COC(=O)c1ccc(N=C(O)C2CCCNC2)cc1 | 10.5 | 10.8 |
| COC(=O)c1ccc(NC(=O)C2CCCNC2)cc1 | COC(O)=C1C=CC(=NC(O)=C2CCCNC2)C=C1 | 61.4 | 61.1 |
| COC(=O)c1ccc(NC(=O)C2CCCNC2)cc1 | COC(=O)c1ccc(NC(O)=C2CCCNC2)cc1 | 22.7 | 22.5 |
| COC(=O)c1ccc(NC(=O)c2ncon2)cc1C(F)(F)F | COC(=O)C1C=CC(=NC(=O)c2ncon2)C=C1C(F)(F)F | 34.3 | 33.8 |
| COC(=O)c1ccc(NC(=O)c2ncon2)cc1C(F)(F)F | COC(=O)c1ccc(N=C(O)c2ncon2)cc1C(F)(F)F | 13.7 | 13.6 |
| COC(=O)c1ccc(NC(=O)c2ncon2)cc1C(F)(F)F | COC(O)=C1C=CC(=NC(=O)c2ncon2)C=C1C(F)(F)F | 49.3 | 49.3 |
| COC(=O)c1ccc(OC)cc1NC(C)=O | COC(=O)c1ccc(OC)cc1N=C(C)O | 16.4 | 16.3 |
| COC(=O)c1ccc(OC)cc1NC(C)=O | COC(=O)C1=CC=C(OC)CC1=NC(C)=O | 37.4 | 36.4 |
| COC(=O)c1cccc(NC(=O)c2ncn[nH]2)c1 | COC(=O)c1cccc(N=C(O)c2nnc[nH]2)c1 | 17.6 | 17.8 |
| COC(=O)c1cccc(NC(=O)c2ncn[nH]2)c1 | COC(=O)c1cccc(N=C(O)C2N=CN=N2)c1 | 48.0 | 48.0 |
| COC(=O)c1cccc(NC(=O)c2ncn[nH]2)c1 | COC(=O)c1cccc(N=C(O)c2nc[nH]n2)c1 | 17.6 | 17.7 |
| COC(=O)c1cccc(NC(=O)c2ncn[nH]2)c1 | COC(=O)c1cccc(N=C(O)c2ncn[nH]2)c1 | 13.1 | 13.3 |